Computed reaction energies (isolated molecules, 298.15 K, ±2 kJ/mol):

reaction: heat of reaction (kJ/mol); ΔG (kJ/mol)
CC#CCC(CO)SC + ClCl (chlorine) -> CC#CCC(SC)C(O)Cl + Cl (hydrogen chloride): -141.7; -136.9
CC#CCC(CO)SC + [H][H] (hydrogen) -> CC=CCC(CO)SC: -160.7; -121.0
CC#CCC(CO)SC -> C=C(CC#CC)SC + O (water): 39.0; -8.8
CC#CCC(CO)SC + C (methane) -> CC#CCCSC + CCO (ethanol): 24.9; 13.3
CC(=O)C(C)CO -> CC(=O)C(C)C=O + [H][H] (hydrogen): 82.4; 42.7
CC(=O)C(C)CO -> C=C(C)C(C)=O + O (water): 29.1; -18.1
CC(=O)C(C)CO + CO (methanol) -> COC(C)(O)C(C)CO: -34.9; 22.7
CC(=O)C(C)CO + O (water) -> CC(CO)C(C)(O)O: -22.5; 28.7
CC(=O)CC(C)CO -> C=C(C)CC(C)=O + O (water): 35.6; -13.8
CC(=O)CC(C)CO + O (water) -> CC(CO)CC(C)(O)O: -25.8; 28.1
CC(=O)CC(C)CO + CN (methylamine) -> CN=C(C)CC(C)CO + O (water): -3.2; 3.9
CC(=O)CC(C)CO + CO (methanol) -> COC(C)(O)CC(C)CO: -32.7; 27.3